Calculated isomers (gas phase, 298.15 K):

C9H11N (±0.5 kcal/mol)

isomer: relative enthalpy (kcal/mol)
C=C[C@H]1CCC=C1CC#N: 0.0
C#C[C@@H]1C=C[C@H](CN)C=C1: 35.7

C9H18 (±0.4 kcal/mol)

CCC1CCCCCC1: 0.0
CC/C(C)=C\C(C)(C)C: 9.5
CC[C@H]1C[C@@H]1C(C)(C)C: 14.0
C=CCCCCCCC: 14.4
CC(C)CCCC1CC1: 18.4

C7H12BN3O3 (±0.6 kcal/mol)

COB(O)c1cncnc1CNCO: 0.0
CONc1ccc(N(C)B(O)O)nc1: 6.0

C19H27N3S (±1 kcal/mol)

CC[C@H]1N[C@@H](CSc2ccc(CN)c3ccccc23)CC[C@H]1N: 0.0
Cc1cnccc1N[C@H](CCn1cccc1)[C@H]1CCCC[C@H]1S: 9.3
C[C@H](c1ccccc1)c1cnc(N[C@@H]2CCC[C@H](N(C)C)C2)s1: 12.9
C(=N/[C@H]1CNC[C@H]2SCC[C@H]21)/c1ccccc1C[C@H]1CCNC1: 26.9

C17H29N3OS (±0.9 kcal/mol)

O=C(C[C@H]1NC[C@H]2NCCC[C@@]23CSC[C@@H]13)[C@@H]1CCCNC1: 0.0
CCO[C@]1(C#N)CC[C@H]2NCC[C@H]2[C@H]1N(C)[C@H]1CCCSC1: 22.7

C8H20FN3Si (±0.2 kcal/mol)

C[Si](C)(C)[C@]1(NN)CC[C@@](N)(F)C1: 0.0
C[Si](C)(C)[C@]1(NN)CC[C@](N)(F)C1: 0.6

C6H12BrNO2S (±0.5 kcal/mol)

CS(=O)(=O)N1CCC(Br)CC1: 0.0
CC(=O)NCC[C@H](Br)[S@](C)=O: 3.5
CO[C@]1(Br)CCN[C@H](CO)S1: 14.4

C6H5ClO (±0.18 kcal/mol)

Cl/C=C/c1ccco1: 0.0
Cl/C=C\c1ccco1: 0.2